Conformers (calculated, gas phase, atoms numbered as in the SMILES, hydrogens last, ±0.4 kJ/mol):

NN[C@H]1SCC[C@H](/N=C\NC(=O)c2c[nH]c(COCO)n2)C[C@@H]1S:

conformer: shape | ΔE (kJ/mol)
- 1: H25-N1-N2-C3 -77°; N1-N2-C3-S4 67°; C6-C7-N8-C9 120°; N8-C9-N10-C11 -54°; C9-N10-C11-O12 11°; hydrogen bond N10-H···N21 2.22 Å | 0.00
- 2: H25-N1-N2-C3 84°; N1-N2-C3-S4 66°; C6-C7-N8-C9 117°; N8-C9-N10-C11 54°; C9-N10-C11-O12 -12°; hydrogen bond N10-H···N21 2.22 Å; hydrogen bond N15-H···O20 2.01 Å | 7.09
- 3: H25-N1-N2-C3 88°; N1-N2-C3-S4 145°; C6-C7-N8-C9 -65°; N8-C9-N10-C11 -176°; C9-N10-C11-O12 -7°; hydrogen bond N10-H···N21 2.13 Å; hydrogen bond N15-H···O20 2.26 Å | 11.61
- 4: H25-N1-N2-C3 -78°; N1-N2-C3-S4 69°; C6-C7-N8-C9 87°; N8-C9-N10-C11 173°; C9-N10-C11-O12 -173° | 12.85
- 5: H25-N1-N2-C3 38°; N1-N2-C3-S4 139°; C6-C7-N8-C9 34°; N8-C9-N10-C11 -157°; C9-N10-C11-O12 -29°; hydrogen bond N10-H···N21 2.11 Å | 24.06

C=CCCc1ccc(C(F)(F)F)cc1:

- 1: C1-C2-C3-C4 117°; C2-C3-C4-C5 179°; C3-C4-C5-C6 89°; C7-C8-C9-F10 -89° | 0.00
- 2: C1-C2-C3-C4 -119°; C2-C3-C4-C5 179°; C3-C4-C5-C6 -88°; C7-C8-C9-F10 23° | 0.05
- 3: C1-C2-C3-C4 114°; C2-C3-C4-C5 -67°; C3-C4-C5-C6 -82°; C7-C8-C9-F10 -32° | 0.05
- 4: C1-C2-C3-C4 -118°; C2-C3-C4-C5 -63°; C3-C4-C5-C6 -77°; C7-C8-C9-F10 -31° | 0.15
- 5: C1-C2-C3-C4 1°; C2-C3-C4-C5 180°; C3-C4-C5-C6 -89°; C7-C8-C9-F10 -152° | 0.64

C#C/C=N/OC(=O)CC#C:

- 1: C3-N4-O5-C6 180°; N4-O5-C6-O7 180°; O5-C6-C8-C9 -180° | 0.00
- 2: C3-N4-O5-C6 175°; N4-O5-C6-O7 174°; O5-C6-C8-C9 -69° | 0.91
- 3: C3-N4-O5-C6 -178°; N4-O5-C6-O7 1°; O5-C6-C8-C9 -44° | 1.68
- 4: C3-N4-O5-C6 180°; N4-O5-C6-O7 0°; O5-C6-C8-C9 180° | 1.87